Conformers, computed (gas phase, atoms numbered as in the SMILES, hydrogens last, machine-learned potential, ±0.004 eV)

**CS(=O)(=O)C(=O)C(=O)CO**

| conformer | shape | energy above the lowest (eV) |
| --- | --- | --- |
| 1 | C1-S2-C5-O6 7°; S2-C5-C7-O8 127°; C5-C7-C9-O10 -38°; C7-C9-O10-H16 89°; hydrogen bond O10-H···O4 1.97 Å | 0.000 |
| 2 | C1-S2-C5-O6 -3°; S2-C5-C7-O8 -158°; C5-C7-C9-O10 178°; C7-C9-O10-H16 2°; hydrogen bond O10-H···O8 2.09 Å | 0.029 |
| 3 | C1-S2-C5-O6 -69°; S2-C5-C7-O8 -106°; C5-C7-C9-O10 -6°; C7-C9-O10-H16 -82°; hydrogen bond O10-H···O3 2.18 Å | 0.070 |

**CC(=O)[C@H](C)CCBr**

| conformer | shape | energy above the lowest (eV) |
| --- | --- | --- |
| 1 | C1-C2-C4-C5 -86°; C2-C4-C6-C7 -58°; C4-C6-C7-Br8 -60° | 0.000 |
| 2 | C1-C2-C4-C5 -148°; C2-C4-C6-C7 -176°; C4-C6-C7-Br8 62° | 0.062 |
| 3 | C1-C2-C4-C5 -83°; C2-C4-C6-C7 -65°; C4-C6-C7-Br8 -178° | 0.064 |
| 4 | C1-C2-C4-C5 -97°; C2-C4-C6-C7 -90°; C4-C6-C7-Br8 60° | 0.085 |
| 5 | C1-C2-C4-C5 -153°; C2-C4-C6-C7 64°; C4-C6-C7-Br8 -179° | 0.098 |